**Reaction thermochemistry (computed, isolated molecules, 298.15 K, from a machine-learned potential, ±0.04 eV)**

reaction: heat of reaction (eV) | Gibbs energy of reaction (eV)
- O=C(CCl)Nc1cccc(S(=O)(=O)NCCO)c1 + Cl ⇌ CC(=O)Nc1cccc(S(=O)(=O)NCCO)c1 + ClCl: 1.088 | 1.037